Calculated bond strengths (gas phase, 298.15 K, ±0.5 kcal/mol):

CC(=O)c1ccc(C(C)C)s1:

bond: radicals formed, bond dissociation enthalpy (kcal/mol)
C-C: C[CH]c1ccc(C(C)=O)s1 + [CH3] (methyl radical), 72.5
C-H: C[C](C)c1ccc(C(C)=O)s1 + [H] (hydrogen atom), 81.4
C-C: [CH3] (methyl radical) + CC(C)c1ccc([C]=O)s1, 84.8
C-H: [CH2]C(=O)c1ccc(C(C)C)s1 + [H] (hydrogen atom), 96.7
C-H: [CH2]C(C)c1ccc(C(C)=O)s1 + [H] (hydrogen atom), 102.1
C-C: C[C]=O (acetyl radical) + CC(C)c1cc[c]s1, 104.4
C-C: CC(=O)c1cc[c]s1 + C[CH]C (isopropyl radical), 106.4
C-H: CC(=O)c1[c]cc(C(C)C)s1 + [H] (hydrogen atom), 115.0
C-H: CC(=O)c1c[c]c(C(C)C)s1 + [H] (hydrogen atom), 115.3

CC(=O)c1ccc(C(N)=O)s1:

C-C: [CH3] (methyl radical) + NC(=O)c1ccc([C]=O)s1, 85.8
C-H: [CH2]C(=O)c1ccc(C(N)=O)s1 + [H] (hydrogen atom), 96.7
C-N: CC(=O)c1ccc([C]=O)s1 + [NH2] (amino radical), 98.3
C-C: C[C]=O (acetyl radical) + NC(=O)c1cc[c]s1, 103.5
C-C: CC(=O)c1cc[c]s1 + N[C]=O, 104.8
N-H: CC(=O)c1ccc(C([NH])=O)s1 + [H] (hydrogen atom), 111.3
C-H: CC(=O)c1c[c]c(C(N)=O)s1 + [H] (hydrogen atom), 115.1
C-H: CC(=O)c1[c]cc(C(N)=O)s1 + [H] (hydrogen atom), 115.5

CC(=O)c1ccc(C=O)s1:

C-C: [CH3] (methyl radical) + O=[C]c1ccc(C=O)s1, 85.8
C-H: CC(=O)c1ccc([C]=O)s1 + [H] (hydrogen atom), 90.5
C-H: [CH2]C(=O)c1ccc(C=O)s1 + [H] (hydrogen atom), 96.6
C-C: C[C]=O (acetyl radical) + O=Cc1cc[c]s1, 102.2
C-C: CC(=O)c1cc[c]s1 + [CH]=O (formyl radical), 102.6
C-H: CC(=O)c1[c]cc(C=O)s1 + [H] (hydrogen atom), 115.4
C-H: CC(=O)c1c[c]c(C=O)s1 + [H] (hydrogen atom), 115.9

CC(=O)c1ccc(F)s1:

C-C: [CH3] (methyl radical) + O=[C]c1ccc(F)s1, 85.2
C-H: [CH2]C(=O)c1ccc(F)s1 + [H] (hydrogen atom), 96.8
C-C: C[C]=O (acetyl radical) + Fc1cc[c]s1, 105.0
C-H: CC(=O)c1[c]cc(F)s1 + [H] (hydrogen atom), 115.2
C-H: CC(=O)c1c[c]c(F)s1 + [H] (hydrogen atom), 117.8
C-F: CC(=O)c1cc[c]s1 + [F] (fluorine atom), 124.3